Conformers (computed, gas phase, atoms numbered as in the SMILES, hydrogens last, from a machine-learned potential, ±0.1 kcal/mol)

C[Si@@](C[C@H](O)C(F)F)([C@@H](S)NN)n1nc(C#N)c(NOC=O)n1

conformer: shape, ΔE (kcal/mol)
1: C1-Si2-C3-C4 88°; Si2-C3-C4-O5 -47°; C3-C4-O5-H30 177°; C3-C4-C6-F7 178°; C1-Si2-C9-S10 53°; hydrogen bond N19-H···O22 2.03 Å, 0.00
2: C1-Si2-C3-C4 175°; Si2-C3-C4-O5 -63°; C3-C4-O5-H30 -167°; C3-C4-C6-F7 173°; C1-Si2-C9-S10 150°; hydrogen bond N11-H···O5 2.25 Å, 2.02
3: C1-Si2-C3-C4 -39°; Si2-C3-C4-O5 62°; C3-C4-O5-H30 173°; C3-C4-C6-F7 -175°; C1-Si2-C9-S10 55°, 3.56
4: C1-Si2-C3-C4 38°; Si2-C3-C4-O5 -170°; C3-C4-O5-H30 -55°; C3-C4-C6-F7 -59°; C1-Si2-C9-S10 58°; hydrogen bond N19-H···O22 2.04 Å, 3.88
5: C1-Si2-C3-C4 85°; Si2-C3-C4-O5 58°; C3-C4-O5-H30 -64°; C3-C4-C6-F7 62°; C1-Si2-C9-S10 164°, 4.86

C[Si@@](C[C@H](O)C(F)F)([C@H](S)NN)n1nc(C#N)c(NOC=O)n1

1: C1-Si2-C3-C4 85°; Si2-C3-C4-O5 64°; C3-C4-O5-H30 -61°; C3-C4-C6-F7 65°; C1-Si2-C9-S10 51°; hydrogen bond N19-H···O22 2.03 Å, 0.00
2: C1-Si2-C3-C4 79°; Si2-C3-C4-O5 -47°; C3-C4-O5-H30 178°; C3-C4-C6-F7 178°; C1-Si2-C9-S10 47°; hydrogen bond N19-H···O22 2.04 Å, 1.08
3: C1-Si2-C3-C4 -161°; Si2-C3-C4-O5 64°; C3-C4-O5-H30 -54°; C3-C4-C6-F7 -52°; C1-Si2-C9-S10 -84°; hydrogen bond O5-H···N23 1.88 Å, 2.09
4: C1-Si2-C3-C4 67°; Si2-C3-C4-O5 23°; C3-C4-O5-H30 -173°; C3-C4-C6-F7 55°; C1-Si2-C9-S10 -33°, 2.82
5: C1-Si2-C3-C4 -39°; Si2-C3-C4-O5 -53°; C3-C4-O5-H30 179°; C3-C4-C6-F7 178°; C1-Si2-C9-S10 59°, 3.28

CN(C)CNc1ccncn1

1: C1-N2-C4-N5 174°; N2-C4-N5-C6 -76°; C4-N5-C6-C7 12°, 0.00
2: C1-N2-C4-N5 62°; N2-C4-N5-C6 97°; C4-N5-C6-C7 -177°, 0.18
3: C1-N2-C4-N5 167°; N2-C4-N5-C6 103°; C4-N5-C6-C7 -171°, 0.54
4: C1-N2-C4-N5 62°; N2-C4-N5-C6 98°; C4-N5-C6-C7 0°, 0.69
5: C1-N2-C4-N5 163°; N2-C4-N5-C6 172°; C4-N5-C6-C7 169°, 1.15

NC[C@@H](F)CC(=O)O

1: H9-N1-C2-C3 -172°; N1-C2-C3-F4 -63°; C2-C3-C5-C6 73°; C3-C5-C6-O7 2°; C5-C6-O8-H16 -180°, 0.00
2: H9-N1-C2-C3 65°; N1-C2-C3-F4 60°; C2-C3-C5-C6 73°; C3-C5-C6-O7 8°; C5-C6-O8-H16 -179°, 0.69
3: H9-N1-C2-C3 -66°; N1-C2-C3-F4 63°; C2-C3-C5-C6 74°; C3-C5-C6-O7 5°; C5-C6-O8-H16 -179°, 1.03
4: H9-N1-C2-C3 61°; N1-C2-C3-F4 58°; C2-C3-C5-C6 171°; C3-C5-C6-O7 -32°; C5-C6-O8-H16 178°, 1.07
5: H9-N1-C2-C3 -66°; N1-C2-C3-F4 -171°; C2-C3-C5-C6 83°; C3-C5-C6-O7 26°; C5-C6-O8-H16 -178°, 1.09

C=C[C@@H](COC)C[C@@H](C=C)C(C)(C)C

1: C1-C2-C3-C4 114°; C2-C3-C4-O5 -177°; C3-C4-O5-C6 -180°; C2-C3-C7-C8 64°; C3-C7-C8-C9 64°, 0.00
2: C1-C2-C3-C4 117°; C2-C3-C4-O5 -64°; C3-C4-O5-C6 178°; C2-C3-C7-C8 63°; C3-C7-C8-C9 65°, 0.85
3: C1-C2-C3-C4 119°; C2-C3-C4-O5 63°; C3-C4-O5-C6 -179°; C2-C3-C7-C8 65°; C3-C7-C8-C9 68°, 1.32
4: C1-C2-C3-C4 118°; C2-C3-C4-O5 -176°; C3-C4-O5-C6 78°; C2-C3-C7-C8 74°; C3-C7-C8-C9 71°, 1.52

C=C[C@@H](COC)C[C@H](C=C)C(C)(C)C

1: C1-C2-C3-C4 -12°; C2-C3-C4-O5 75°; C3-C4-O5-C6 179°; C2-C3-C7-C8 176°; C3-C7-C8-C9 -61°, 0.00
2: C1-C2-C3-C4 -126°; C2-C3-C4-O5 73°; C3-C4-O5-C6 -179°; C2-C3-C7-C8 179°; C3-C7-C8-C9 -60°, 0.06
3: C1-C2-C3-C4 115°; C2-C3-C4-O5 178°; C3-C4-O5-C6 -179°; C2-C3-C7-C8 151°; C3-C7-C8-C9 -72°, 0.32
4: C1-C2-C3-C4 126°; C2-C3-C4-O5 -56°; C3-C4-O5-C6 -179°; C2-C3-C7-C8 177°; C3-C7-C8-C9 -55°, 0.56
5: C1-C2-C3-C4 128°; C2-C3-C4-O5 -48°; C3-C4-O5-C6 -68°; C2-C3-C7-C8 178°; C3-C7-C8-C9 -57°, 0.77